Electron affinities of radicals, calculated (gas phase, 298.15 K, machine-learned potential, ±2 kJ/mol)

radical                    anion                       electron affinity (kJ/mol)
C=CC1C[CH]C(=O)N1          C=CC1C[CH-]C(=O)N1          147.1
C=CC1CCC(=O)[N]1           C=CC1CCC(=O)[N-]1           266.3
[CH2]C(=O)CC1CCC(=O)N1     [CH2-]C(=O)CC1CCC(=O)N1     235.5
CC(=O)[CH]C1CCC(=O)N1      CC(=O)[CH-]C1CCC(=O)N1      231.3
CC(=O)CC1C[CH]C(=O)N1      CC(=O)CC1C[CH-]C(=O)N1      155.4
CC(=O)CC1CCC(=O)[N]1       CC(=O)CC1CCC(=O)[N-]1       281.6
[CH2]C(=O)NC1CCC(=O)N1     [CH2-]C(=O)NC1CCC(=O)N1     200.4
CC(=O)[N]C1CCC(=O)N1       CC(=O)[N-]C1CCC(=O)N1       324.8
CC(=O)NC1C[CH]C(=O)N1      CC(=O)NC1C[CH-]C(=O)N1      173.4
CC(=O)NC1CCC(=O)[N]1       CC(=O)NC1CCC(=O)[N-]1       300.8
[CH2]C(=O)OC1CCC(=O)N1     [CH2-]C(=O)OC1CCC(=O)N1     215.7
CC(=O)OC1C[CH]C(=O)N1      CC(=O)OC1C[CH-]C(=O)N1      162.4
CC(=O)OC1CCC(=O)[N]1       CC(=O)OC1CCC(=O)[N-]1       311.7
CC(C)C1C[CH]C(=O)N1        CC(C)C1C[CH-]C(=O)N1        140.7
CC(C)C1CCC(=O)[N]1         CC(C)C1CCC(=O)[N-]1         258.6
COC(=O)[C]1CCC(=O)N1       COC(=O)[C-]1CCC(=O)N1       142.3
COC(=O)C1C[CH]C(=O)N1      COC(=O)C1C[CH-]C(=O)N1      159.0
COC(=O)C1CCC(=O)[N]1       COC(=O)C1CCC(=O)[N-]1       283.6
COCC1C[CH]C(=O)N1          COCC1C[CH-]C(=O)N1          139.6
COCC1CCC(=O)[N]1           COCC1CCC(=O)[N-]1           265.2
CP(C)C1C[CH]C(=O)N1        CP(C)C1C[CH-]C(=O)N1        153.6
CP(C)C1CCC(=O)[N]1         CP(C)C1CCC(=O)[N-]1         259.6
CS(=O)(=O)[C]1CCC(=O)N1    CS(=O)(=O)[C-]1CCC(=O)N1    189.7
CS(=O)(=O)C1C[CH]C(=O)N1   CS(=O)(=O)C1C[CH-]C(=O)N1   208.9
CS(=O)(=O)C1CCC(=O)[N]1    CS(=O)(=O)C1CCC(=O)[N-]1    331.5
[CH2]S(=O)C1CCC(=O)N1      [CH2-]S(=O)C1CCC(=O)N1      219.9
CS(=O)[C]1CCC(=O)N1        CS(=O)[C-]1CCC(=O)N1        159.7
CS(=O)C1C[CH]C(=O)N1       CS(=O)C1C[CH-]C(=O)N1       191.6
Cc1ccc(C2C[CH]C(=O)N2)cc1  Cc1ccc(C2C[CH-]C(=O)N2)cc1  151.4
Cc1ccc(C2CCC(=O)[N]2)cc1   Cc1ccc(C2CCC(=O)[N-]2)cc1   274.4
N#C[CH]C1CCC(=O)N1         N#C[CH-]C1CCC(=O)N1         206.7
N#CCC1C[CH]C(=O)N1         N#CCC1C[CH-]C(=O)N1         179.0
N#CCC1CCC(=O)[N]1          N#CCC1CCC(=O)[N-]1          305.9